## Bond lengths and angles (calculated, gas phase, atoms numbered as in the SMILES, hydrogens last)

### Cl[C@H](O[C@]12CCCC[C@@H]1CCCCO2)n1cccc1

bond	length (Å)
Cl1-C2	1.824
C2-O3	1.370
O3-C4	1.448
C4-C5	1.523
C5-C6	1.522
C6-C7	1.521
C7-C8	1.522
C8-C9	1.532
C9-C10	1.531
C10-C11	1.526
C11-C12	1.534
C12-C13	1.518
C13-O14	1.433
C2-N15	1.421
N15:C16	1.375
C16:C17	1.370
C17:C18	1.425
C18:C19	1.370
C9-C4	1.537
C19:N15	1.375
O14-C4	1.397

angle	value (degrees)
Cl1-C2-O3	109.8
Cl1-C2-N15	109.8
O3-C2-N15	109.8
C2-O3-C4	115.9
O3-C4-C5	110.9
O3-C4-C9	104.7
O3-C4-O14	109.9
C5-C4-C9	111.6
C5-C4-O14	104.8
C9-C4-O14	115.1
C4-C5-C6	112.9
C5-C6-C7	110.6
C6-C7-C8	110.4
C7-C8-C9	112.7

### CC(=O)NC(=O)CCC(=O)CCl

bond	length (Å)
C1-C2	1.496
C2=O3	1.209
C2-N4	1.403
N4-C5	1.379
C5=O6	1.213
C5-C7	1.516
C7-C8	1.515
C8-C9	1.513
C9=O10	1.209
C9-C11	1.512
C11-Cl12	1.782

angle	value (degrees)
C1-C2-O3	123.9
C1-C2-N4	118.4
O3-C2-N4	117.7
C2-N4-C5	130.0
N4-C5-O6	124.0
N4-C5-C7	113.6
O6-C5-C7	122.4
C5-C7-C8	110.1
C7-C8-C9	110.4
C8-C9-O10	121.9
C8-C9-C11	118.2
O10-C9-C11	119.8
C9-C11-Cl12	111.6

### CCCC(=O)OC(=O)Cc1ccncc1

bond	length (Å)
C1-C2	1.522
C2-C3	1.521
C3-C4	1.501
C4=O5	1.199
C4-O6	1.370
O6-C7	1.393
C7=O8	1.190
C7-C9	1.512
C9-C10	1.505
C10:C11	1.389
C11:C12	1.392
C12:N13	1.333
N13:C14	1.337
C14:C15	1.388
C15:C10	1.393

angle	value (degrees)
C1-C2-C3	112.9
C2-C3-C4	113.4
C3-C4-O5	126.9
C3-C4-O6	110.0
O5-C4-O6	123.0
C4-O6-C7	120.6
O6-C7-O8	118.3
O6-C7-C9	116.6
O8-C7-C9	124.9
C7-C9-C10	113.1
C9-C10-C11	121.7
C9-C10-C15	120.8
C11-C10-C15	117.5
C10-C11-C12	119.1

### CC(C)(C)/C=C/OC[SiH3]

bond	length (Å)
C1-C2	1.525
C2-C3	1.532
C2-C4	1.532
C2-C5	1.509
C5=C6	1.334
C6-O7	1.362
O7-C8	1.422
C8-Si9	1.881

angle	value (degrees)
C1-C2-C3	109.1
C1-C2-C4	109.0
C1-C2-C5	112.8
C3-C2-C4	108.8
C3-C2-C5	108.5
C4-C2-C5	108.5
C2-C5-C6	125.0
C5-C6-O7	127.3
C6-O7-C8	116.4
O7-C8-Si9	107.6

### CC(C)(C)/C=C\OC[SiH3]

bond	length (Å)
C1-C2	1.528
C2-C3	1.532
C2-C4	1.531
C2-C5	1.513
C5=C6	1.334
C6-O7	1.365
O7-C8	1.427
C8-Si9	1.882

angle	value (degrees)
C1-C2-C3	109.0
C1-C2-C4	109.1
C1-C2-C5	108.5
C3-C2-C4	109.5
C3-C2-C5	110.4
C4-C2-C5	110.3
C2-C5-C6	127.0
C5-C6-O7	123.1
C6-O7-C8	114.2
O7-C8-Si9	107.7